Enthalpies of isomers (computed, gas phase, 298.15 K):

C7H12O (±0.016 eV)

isomer,enthalpy above the lowest of these (eV)
C#CCCCCOC,1.732
C=CCCCC(C)=O,0.000

C4H3F3O3 (±0.009 eV)

isomer,enthalpy above the lowest of these (eV)
O=C[C@@H]1O[C@@H]1OC(F)(F)F,0.000
O=C[C@@H]1O[C@H]1OC(F)(F)F,0.007

C6H11NS (±0.008 eV)

isomer,enthalpy above the lowest of these (eV)
S[N@@]1C[C@H]1C1CCC1,0.100
S[N@@]1C[C@@H]1C1CCC1,0.000

C6H6N6O3 (±0.03 eV)

isomer,enthalpy above the lowest of these (eV)
O=[N+]([O-])[C@@H](Oc1cnc[nH]1)c1nnc[nH]1,1.334
COc1ncnc(COc2nnno2)n1,0.000

C14H27N3O2S (±0.013 eV)

isomer,enthalpy above the lowest of these (eV)
CC(=O)N[C@@]12OCCC[C@@H]1[C@@H](C(C)C)S[C@@H](N)C[C@@H]2N,0.095
CC(=O)N[C@@]12OCCC[C@@H]1[C@H](C(C)C)S[C@@H](N)C[C@H]2N,0.000
CC(=O)N[C@@]12OCCC[C@@H]1[C@H](C(C)C)S[C@@H](N)C[C@@H]2N,0.270
CC(=O)N[C@@]12OCCC[C@@H]1[C@@H](C(C)C)S[C@H](N)C[C@@H]2N,0.082

C6H9F (±0.007 eV)

isomer,enthalpy above the lowest of these (eV)
C=C/C=C/CCF,0.000
C=C/C=C\CCF,0.056

C4H5NO2 (±0.007 eV)

isomer,enthalpy above the lowest of these (eV)
NC(=O)/C=C/C=O,0.000
NC(=O)/C=C\C=O,0.099

C16H17N3O4S (±0.015 eV)

isomer,enthalpy above the lowest of these (eV)
CN(c1ccccc1)c1cnc(S(=O)(=O)[C@@]23CC[C@H]2OCO3)cn1,1.622
CN(c1ccccc1)c1cnc(S(=O)(=O)[C@@]23CC[C@@H]2OCO3)cn1,0.000